Deprotonation enthalpies (computed, isolated molecules, 298.15 K, from a machine-learned potential, ±0.02 eV)

C#Cc1ncc(C)cn1

ion formed: atom, deprotonation enthalpy (eV)
[C-]#Cc1ncc(C)cn1: C, 15.997

CCc1nc(OC)ccc1S(C)(=O)=O

[CH2-]S(=O)(=O)c1ccc(OC)nc1CC: C, 15.644

O=C(O)C1(S)COOC1

O=C(O)C1([S-])COOC1: S, 14.033
O=C([O-])C1(S)COOC1: O, 14.152

CCCS(=O)(=O)NCCO

CCCS(=O)(=O)[N-]CCO: N, 14.731
CC[CH-]S(=O)(=O)NCCO: C, 15.713

CC(=O)C1CC(S(C)(=O)=O)CO1

[CH2-]C(=O)C1CC(S(C)(=O)=O)CO1: C, 15.132
CC(=O)[C-]1CC(S(C)(=O)=O)CO1: C, 15.304
CC(=O)C1C[C-](S(C)(=O)=O)CO1: C, 15.440
[CH2-]S(=O)(=O)C1COC(C(C)=O)C1: C, 15.483

C=CCC(N)(C#N)B(O)O

C=CCC(N)(C#N)B([O-])O: O, 14.904

N#CCC=Cc1cccc(C(F)(F)F)c1

N#C[CH-]C=Cc1cccc(C(F)(F)F)c1: C, 14.667

O=C(O)c1nnc(F)s1

O=C([O-])c1nnc(F)s1: O, 14.085

COC1CCC(C(C)=O)C1

[CH2-]C(=O)C1CCC(OC)C1: C, 15.799
COC1CC[C-](C(C)=O)C1: C, 15.861

CC(=O)Oc1ccc(N)cc1

CC(=O)Oc1ccc([NH-])cc1: N, 15.684
[CH2-]C(=O)Oc1ccc(N)cc1: C, 15.834